Conformers of CP(C)[C@@]1(Cl)CCNC1, computed (gas phase, atoms numbered as in the SMILES, hydrogens last, from a machine-learned potential, ±0.1 kcal/mol)

conformer,shape,ΔE (kcal/mol)
1,C1-P2-C4-Cl5 -53°,0.00
2,C1-P2-C4-Cl5 -47°,2.55
3,C1-P2-C4-Cl5 168°,3.25
4,C1-P2-C4-Cl5 -176°,3.32
5,C1-P2-C4-Cl5 -167°,4.49